# Conformers, calculated (isolated molecules, atoms numbered as in the SMILES, hydrogens last, from a machine-learned potential, ±0.4 kJ/mol)

## CC(C)(CS(=O)(=O)c1ccccc1)n1cccc1

{"conformer": "1", "shape": "C1-C2-C4-S5 -66°; C2-C4-S5-O6 169°; C4-S5-C8-C9 -76°; C1-C2-N14-C15 0°", "delta_e_kj_per_mol": 0.0}
{"conformer": "2", "shape": "C1-C2-C4-S5 61°; C2-C4-S5-O6 66°; C4-S5-C8-C9 90°; C1-C2-N14-C15 -156°", "delta_e_kj_per_mol": 6.6}
{"conformer": "3", "shape": "C1-C2-C4-S5 52°; C2-C4-S5-O6 165°; C4-S5-C8-C9 -68°; C1-C2-N14-C15 -165°", "delta_e_kj_per_mol": 9.9}

## O=CCC(=O)c1ncsn1

{"conformer": "1", "shape": "O1-C2-C3-C4 5°; C2-C3-C4-O5 -109°; C3-C4-C6-N7 -172°", "delta_e_kj_per_mol": 0.0}
{"conformer": "2", "shape": "O1-C2-C3-C4 6°; C2-C3-C4-O5 -112°; C3-C4-C6-N7 9°", "delta_e_kj_per_mol": 1.3}
{"conformer": "3", "shape": "O1-C2-C3-C4 -131°; C2-C3-C4-O5 6°; C3-C4-C6-N7 -178°", "delta_e_kj_per_mol": 2.1}
{"conformer": "4", "shape": "O1-C2-C3-C4 -139°; C2-C3-C4-O5 -56°; C3-C4-C6-N7 -175°", "delta_e_kj_per_mol": 2.8}
{"conformer": "5", "shape": "O1-C2-C3-C4 123°; C2-C3-C4-O5 -109°; C3-C4-C6-N7 -177°", "delta_e_kj_per_mol": 3.7}